Calculated tautomers (gas phase, 298.15 K, ±0.4 kcal/mol):

tautomer A     tautomer B     ΔH (A to B) (kcal/mol)  ΔG (A to B) (kcal/mol)  B at equilibrium (%)
COC=CC(O)=CCO  COC=CC(=O)CCO  -12.0                   -12.0                   >99